Reaction enthalpies from bond strengths (calculated, isolated molecules, 298.15 K, bond dissociation enthalpies in kJ/mol, ±2 kJ/mol)

C#CC1NC(=O)NC1=O + methane, C → CC#CC1NC(=O)NC1=O + hydrogen, [H][H]; broken C-H in C#CC1NC(=O)NC1=O 560.9, C-H in methane, C 438.0; formed C-C in CC#CC1NC(=O)NC1=O 533.5, H-H in hydrogen, [H][H] 435.4; ΔH 998.9 - 968.9 = 30.0 kJ/mol